Relaxed molecules, computed positions (pm). Atoms in no particular order

{"atoms": ["C", "C", "C", "H", "O", "H", "C", "H", "H", "C", "C", "H", "H", "H", "H", "H", "H", "C", "H", "O", "O", "C", "C", "C", "H"],
 "positions": [[256.6, -70.4, -30.9], [415.2, 8.6, -158.9], [-177.0, -55.4, 142.4], [515.1, 130.4, -9.3], [17.4, -96.6, -65.2], [466.4, 17.0, -252.9], [-391.6, 58.7, 31.4], [-188.9, -62.5, 250.3], [-489.4, 227.8, -46.7], [436.0, 62.8, -36.5], [-295.3, 7.0, 82.7], [-164.5, -156.2, 102.3], [-103.2, 61.3, -75.2], [314.6, 31.9, 151.4], [-595.1, 112.6, 34.5], [62.2, 98.7, -15.2], [-531.2, 75.7, -125.8], [332.0, 11.1, 47.2], [121.3, -158.4, 103.5], [-58.4, 20.5, 122.0], [306.5, -72.9, -157.8], [-507.9, 121.8, -30.0], [134.6, -150.5, -4.5], [-20.4, 27.6, -12.8], [144.9, -250.3, -46.4]]}

SMILES: CC#CCOCOCc1ccco1


{"atoms": ["C", "H", "Si", "C", "H", "H", "H", "C", "C", "H", "F", "H", "H"],
 "positions": [[-96.7, 93.3, -20.1], [178.4, 116.9, -12.2], [65.9, 72.0, 71.9], [-83.6, -43.2, -248.0], [-177.4, 56.1, 43.3], [-78.3, -97.9, -338.8], [180.0, -130.7, 167.3], [-93.4, 20.0, -145.7], [88.4, -110.8, 111.6], [89.4, -171.7, 21.1], [-19.7, -152.9, 190.4], [-115.4, 199.3, -38.0], [62.4, 149.6, 197.4]]}

SMILES: C#CC[SiH2]CF


{"atoms": ["C", "O", "H", "N", "N", "C", "H", "H", "H", "C", "C", "H", "C", "F", "C", "C", "C", "H", "F", "H", "C", "H", "C"],
 "positions": [[140.4, -271.3, -265.7], [61.4, 150.7, -16.7], [-341.5, 18.2, 148.7], [174.9, -33.6, -289.7], [148.6, 77.0, -217.1], [71.7, -88.0, -93.4], [110.4, 201.6, 229.7], [174.9, 167.6, -250.8], [-48.0, 172.6, 419.6], [-78.0, 145.2, 319.5], [88.1, 48.3, -100.0], [27.4, -146.0, -14.7], [-204.8, 93.2, 296.4], [210.9, -348.1, -178.3], [11.3, 161.7, 214.2], [-242.8, 58.0, 167.2], [-28.4, 126.1, 86.4], [-183.2, 48.2, -39.9], [17.8, -329.4, -276.9], [-273.9, 80.2, 378.4], [-154.8, 74.6, 60.9], [189.6, -274.4, -362.7], [128.1, -132.4, -215.0]]}

SMILES: FC(F)c1cc(Oc2ccccc2)[nH]n1